## Reaction thermochemistry (calculated, isolated molecules, 298.15 K, machine-learned potential, ±0.8 kcal/mol)

reaction: heat of reaction (kcal/mol) | ΔG (kcal/mol)
- O=[N+]([O-])c1ccccc1CO + chlorine, ClCl → O=[N+]([O-])c1ccccc1C(O)Cl + hydrogen chloride, Cl: -30.8 | -30.0
- CC(=O)CC=CC=Nc1ccc(N)cc1 + hydrogen chloride, Cl → CC(=O)CC(Cl)CC=Nc1ccc(N)cc1: -12.2 | -0.7